Calculated positions (Å) and forces (kJ/mol/Å, ±0.9), one bond to hydrogen stretched or pressed. Atoms in the order of the SMILES, hydrogens last

| molecule | bond | relaxed length (Å) | length (Å) | force on H, away from its neighbour (kJ/mol/Å) | energy above the relaxed shape (kJ/mol) |
| --- | --- | --- | --- | --- | --- |
| C#CCCOC(=S)CC(C)C | C3–H13 | 1.090 | 1.002 | 359.0 | 14.4 |
| C#C/C=C\S[C@@H](S)C=C | C9–H17 | 1.083 | 1.190 | -267.4 | 16.0 |

# C#CCCOC(=S)CC(C)C

atom x y z Fx Fy Fz
C1 -1.008 3.346 -0.835 -0.2 1.2 -4.0
C2 -0.958 3.056 0.332 4.7 3.1 -2.9
C3 -0.867 2.690 1.744 302.1 111.3 -105.8
C4 0.178 1.621 1.995 8.8 1.4 1.4
O5 -0.264 0.443 1.314 -2.1 2.0 -0.1
C6 0.549 -0.611 1.284 2.4 -2.2 0.7
S7 2.008 -0.695 2.012 -1.3 0.2 -0.3
C8 -0.033 -1.703 0.436 -1.1 2.0 -0.8
C9 0.608 -1.741 -0.960 -0.2 1.1 -1.9
C10 0.014 -2.895 -1.757 -1.8 1.9 0.6
C11 0.426 -0.420 -1.697 2.4 -2.3 -1.5
H12 -1.058 3.606 -1.864 -0.2 -0.7 1.2
H13 -1.759 2.370 2.071 -319.2 -115.6 116.6
H14 -0.602 3.569 2.333 5.2 -0.3 -4.0
H15 1.155 1.911 1.610 0.5 -1.1 0.5
H16 0.277 1.401 3.058 -0.3 0.3 -2.8
H17 -1.107 -1.536 0.336 0.1 -0.6 0.3
H18 0.136 -2.655 0.934 0.0 -1.0 0.7
H19 1.676 -1.921 -0.818 0.3 -0.2 0.1
H20 0.147 -3.844 -1.239 0.2 -1.5 0.3
H21 -1.055 -2.740 -1.913 1.4 -0.7 0.1
H22 0.487 -2.972 -2.736 0.1 0.2 0.0
H23 0.862 -0.480 -2.695 -1.1 0.4 2.4
H24 0.900 0.408 -1.172 -0.1 0.5 -0.2
H25 -0.634 -0.182 -1.802 -0.8 0.4 -0.4

# C#C/C=C\S[C@@H](S)C=C

atom x y z Fx Fy Fz
C1 0.292 0.468 4.199 -3.3 1.1 -5.0
C2 -0.372 0.649 3.205 4.3 -1.6 6.1
C3 -1.132 0.845 2.021 -1.8 1.3 0.4
C4 -0.656 0.564 0.796 -0.4 -0.7 -0.1
S5 0.938 -0.076 0.514 2.2 -0.5 0.5
C6 0.930 -0.101 -1.308 1.7 -1.5 2.7
S7 2.593 -0.584 -1.850 0.8 0.5 -0.6
C8 -0.043 -1.099 -1.837 1.0 12.7 -2.7
C9 -1.070 -0.769 -2.618 -39.3 233.1 -70.3
H10 0.875 0.308 5.072 -0.3 0.3 -0.3
H11 -2.136 1.232 2.119 0.4 -0.2 -0.2
H12 -1.277 0.712 -0.078 -0.5 -0.1 -1.0
H13 0.698 0.897 -1.674 -1.0 -0.3 -1.1
H14 3.247 0.341 -1.136 -0.7 -0.5 0.0
H15 0.119 -2.126 -1.529 -2.5 0.6 -1.5
H16 -1.766 -1.516 -2.972 -2.7 8.2 -3.7
H17 -1.253 0.357 -2.958 42.1 -252.7 76.5